**Weakest bonds of unstable molecules, computed (isolated molecules, 298.15 K, from a machine-learned potential, ±0.02 eV)**

molecule	weakest bond	bond dissociation enthalpy (eV)
O=C(O)C1CCN([N+](=O)[O-])C(=O)C1	N-N	1.934
Nc1ccc(NC(=O)N[N+](=O)[O-])cc1	N-N	2.059
O=CC=CN[N+](=O)[O-]	N-N	1.664
NC(=O)C1CC(=O)N([N+](=O)[O-])C1	N-N	1.973
COOCS(C)(=O)=O	O-O	1.714